Distorted molecules, calculated positions (Å), relaxed positions (Å), forces (meV/Å, ±9) and work on the way back, half of force times distance (meV). Atoms in the order of the SMILES, hydrogens last

[SiH3]/C=C/c1cccc(-c2ccc(Cl)cc2)c1:

29
positions, relaxed positions, forces, work
Si -3.489 4.052 1.572 -3.489 4.052 1.572 3 11 3 0
C -2.503 2.525 1.922 -2.503 2.525 1.922 -7 8 3 0
C -1.677 1.982 1.012 -1.677 1.982 1.012 -8 5 20 0
C -0.849 0.780 1.175 -0.849 0.780 1.175 25 -9 -2 0
C -0.719 0.106 2.395 -0.719 0.106 2.395 -23 22 7 0
C 0.066 -1.032 2.483 0.066 -1.032 2.483 15 -24 0 0
C 0.734 -1.520 1.364 0.734 -1.520 1.364 -3 24 -28 0
C 0.624 -0.863 0.137 0.624 -0.863 0.137 -11 -241 53 0
C 1.326 -1.373 -1.060 1.326 -1.373 -1.060 292 2263 -388 0
C 1.901 -0.496 -1.983 1.901 -0.496 -1.983 30 452 -19 0
C 2.561 -0.970 -3.109 2.561 -0.970 -3.109 13 15 -34 0
C 2.648 -2.340 -3.318 2.648 -2.340 -3.318 222 -50 -371 0
Cl 3.468 -2.940 -4.720 3.468 -2.940 -4.720 15 28 -25 0
C 2.088 -3.235 -2.417 2.088 -3.235 -2.417 1258 11 -2084 0
C 1.477 -2.677 -1.365 1.431 -2.746 -1.296 -2832 -4195 4384 361
C -0.167 0.284 0.063 -0.167 0.284 0.063 11 -13 -41 0
H -4.937 3.779 1.660 -4.937 3.779 1.660 -1 -2 1 0
H -3.175 5.119 2.546 -3.175 5.119 2.546 2 -12 -7 0
H -3.160 4.520 0.211 -3.160 4.520 0.211 -2 -5 1 0
H -2.595 2.044 2.891 -2.595 2.044 2.891 1 -1 0 0
H -1.595 2.456 0.038 -1.595 2.456 0.038 3 1 -18 0
H -1.226 0.476 3.275 -1.226 0.476 3.275 11 -5 -14 0
H 0.169 -1.541 3.431 0.169 -1.541 3.431 1 7 -5 0
H 1.362 -2.395 1.450 1.362 -2.395 1.450 -1 -13 -9 0
H 1.853 0.570 -1.810 1.853 0.570 -1.810 26 60 -42 0
H 3.012 -0.289 -3.816 3.012 -0.289 -3.816 -7 -9 16 0
H 2.157 -4.297 -2.600 2.157 -4.297 -2.600 -100 50 173 0
H 0.973 -3.443 -0.608 0.973 -3.443 -0.608 1069 1614 -1575 0
H -0.281 0.790 -0.888 -0.281 0.790 -0.888 -2 7 3 0

Sum of the work: 361 meV. Energy above the relaxed shape: 380 meV

O=[N+]([O-])c1ccc(/C=C/CCl)cc1:

21
positions, relaxed positions, forces, work
O 2.390 0.216 4.032 2.390 0.216 4.032 3 1 9 0
N 1.958 1.149 3.370 1.958 1.149 3.370 -23 6 -31 0
O 2.075 2.329 3.667 2.075 2.329 3.667 10 6 18 0
C 1.247 0.829 2.128 1.247 0.829 2.128 14 -60 5 0
C 1.096 -0.503 1.765 1.096 -0.503 1.765 6 183 34 0
C 0.427 -0.800 0.590 0.427 -0.800 0.590 607 6178 1735 0
C -0.093 0.218 -0.220 -0.093 0.218 -0.220 46 123 78 0
C -0.813 -0.053 -1.467 -0.813 -0.053 -1.467 13 30 21 0
C -1.267 -1.244 -1.870 -1.267 -1.244 -1.870 -8 -44 16 0
C -2.002 -1.428 -3.147 -2.002 -1.428 -3.147 14 1 -27 0
Cl -1.079 -2.512 -4.245 -1.079 -2.512 -4.245 -8 6 5 0
C 0.091 1.547 0.176 0.091 1.547 0.176 -38 -31 -55 0
C 0.756 1.863 1.351 0.756 1.863 1.351 23 27 39 0
H 1.506 -1.276 2.395 1.506 -1.276 2.395 0 -22 -5 0
H 0.336 -1.710 0.330 0.324 -1.834 0.295 -661 -6405 -1844 433
H -0.998 0.810 -2.098 -0.998 0.810 -2.098 -1 1 0 0
H -1.118 -2.135 -1.273 -1.118 -2.135 -1.273 10 7 3 0
H -2.140 -0.488 -3.672 -2.140 -0.488 -3.672 1 -9 9 0
H -2.964 -1.911 -3.000 -2.964 -1.911 -3.000 -5 -1 3 0
H -0.298 2.342 -0.446 -0.298 2.342 -0.446 -2 18 -3 0
H 0.899 2.884 1.667 0.899 2.884 1.667 -3 -12 -8 0

Sum of the work: 433 meV. Energy above the relaxed shape: 381 meV

CN(C)/C=C(\CO)C1CC1:

25
positions, relaxed positions, forces, work
C 0.968 2.339 1.572 1.030 2.337 1.441 -197 1050 -7706 498
N 0.935 0.932 1.032 0.984 0.920 1.108 4373 1869 5592 308
C 0.725 0.192 2.229 0.767 0.109 2.303 -1460 -4615 1997 235
C 0.012 0.646 0.170 -0.025 0.664 0.125 -7078 -281 -6028 264
C 0.020 -0.304 -0.834 0.093 -0.272 -0.822 3255 371 1436 133
C 1.344 -1.166 -1.025 1.334 -1.107 -1.024 -1666 -362 -1233 -3
O 2.544 -0.505 -0.708 2.542 -0.494 -0.639 -834 1711 2072 82
C -1.026 -0.614 -1.814 -1.024 -0.604 -1.739 1240 41 -1071 -39
C -2.361 -0.400 -1.424 -2.463 -0.362 -1.390 -3788 3534 4395 335
C -1.996 -1.742 -1.489 -1.930 -1.768 -1.410 3907 -1645 6531 408
H 1.853 2.597 2.026 1.814 2.511 2.175 1504 -105 2108 132
H -0.001 2.674 1.893 0.077 2.689 1.858 -198 134 670 -18
H 1.245 2.986 0.488 1.255 2.912 0.546 -1282 -1332 2792 124
H 1.460 0.281 2.995 1.569 0.299 3.015 1020 684 200 64
H 0.717 -0.962 2.060 0.782 -0.945 2.033 26 1893 -206 20
H -0.253 0.336 2.812 -0.193 0.335 2.786 747 429 -1219 38
H -0.973 1.287 0.259 -0.935 1.258 0.202 1571 -1070 -263 53
H 1.219 -2.180 -0.452 1.192 -2.064 -0.503 258 1617 -1087 118
H 1.312 -1.343 -2.183 1.414 -1.347 -2.086 462 -185 2084 125
H 2.303 0.191 0.053 2.314 0.103 0.094 535 -2042 -2081 50
H -0.883 -0.538 -2.913 -0.776 -0.511 -2.789 669 168 1019 101
H -2.641 0.054 -0.406 -2.691 0.068 -0.428 992 -849 -1365 -16
H -3.127 -0.091 -2.017 -3.121 -0.061 -2.189 -1552 973 -2314 209
H -2.215 -2.331 -2.224 -2.233 -2.422 -2.212 -1574 -3221 -4119 136
H -1.690 -2.310 -0.492 -1.778 -2.248 -0.453 -932 1235 -2204 36

Sum of the work: 3393 meV. Energy above the relaxed shape: 3518 meV

C=C(C)[C@@H]1O[C@@H]1c1ccccc1:

24
positions, relaxed positions, forces, work
C -2.038 1.424 -0.412 -2.104 1.506 -0.391 -6687 1715 4601 339
C -0.851 1.834 -0.523 -0.814 1.830 -0.471 3030 3190 4007 154
C 0.021 2.746 0.452 -0.097 2.668 0.543 -5703 -10371 7271 1072
C -0.091 1.318 -1.511 0.033 1.372 -1.598 6116 1699 -5611 669
O -0.395 0.472 -2.558 -0.427 0.296 -2.407 -2609 -3916 1090 469
C 0.583 0.022 -1.511 0.720 0.062 -1.591 4171 3389 -4939 551
C 0.643 -0.852 -0.470 0.595 -0.901 -0.470 -4573 -3515 4650 196
C -0.547 -1.434 -0.183 -0.605 -1.547 -0.188 -3925 -3826 637 328
C -0.723 -2.491 0.846 -0.687 -2.431 0.883 1955 1749 2020 125
C 0.425 -2.657 1.753 0.426 -2.672 1.681 147 263 -2587 91
C 1.724 -2.064 1.421 1.630 -2.035 1.397 -8031 -751 254 364
C 1.597 -1.141 0.506 1.715 -1.158 0.322 4058 3572 -6022 763
H -2.495 0.915 -1.234 -2.568 0.894 -1.151 -551 -508 168 32
H -2.732 1.947 0.648 -2.711 1.846 0.437 1863 -1984 -3618 501
H 0.839 2.177 1.002 0.706 2.094 1.009 -641 509 -1414 17
H 0.286 3.547 0.107 0.359 3.544 0.078 2996 8693 -4000 154
H -0.690 2.930 1.463 -0.777 3.007 1.322 1527 -72 -2817 129
H 0.513 2.019 -2.122 0.523 2.166 -2.157 178 770 1588 30
H 1.524 -0.084 -2.096 1.650 -0.001 -2.148 -274 928 490 9
H -1.420 -1.293 -0.876 -1.462 -1.357 -0.816 962 -100 757 6
H -1.720 -2.979 1.154 -1.621 -2.931 1.094 1761 964 -913 138
H 0.445 -3.319 2.563 0.359 -3.357 2.514 -610 -1104 941 24
H 2.651 -2.250 1.652 2.501 -2.225 2.008 4398 -1526 2465 90
H 2.528 -0.767 0.049 2.653 -0.669 0.097 445 229 982 63

Sum of the work: 6313 meV. Energy above the relaxed shape: 6657 meV

CC#C/C=C\[C@@H](C=O)C(F)(F)F:

19
positions, relaxed positions, forces, work
C 2.022 2.924 -0.880 2.108 2.895 -0.869 6737 722 405 281
C 1.988 1.607 -0.284 1.855 1.558 -0.343 -2058 -2339 472 180
C 1.687 0.483 0.137 1.650 0.447 0.089 568 -1170 535 -2
C 1.442 -1.016 0.687 1.425 -0.867 0.592 -487 8816 -3712 837
C 0.268 -1.471 0.544 0.237 -1.485 0.569 -4367 -653 -200 70
C -1.007 -0.750 -0.035 -0.998 -0.860 0.008 3146 318 5257 110
C -1.611 -1.641 -0.905 -1.668 -1.740 -1.041 -3459 -7246 -9759 1121
O -1.133 -2.789 -1.548 -1.167 -2.749 -1.465 -1535 6187 4489 336
C -2.017 -0.358 1.229 -2.003 -0.520 1.093 -3721 -9903 -13848 1718
F -1.536 0.322 1.995 -1.494 0.309 2.000 3928 7342 9171 58
F -3.111 0.208 0.487 -3.090 0.070 0.573 1053 -672 2574 168
F -2.352 -1.670 1.659 -2.419 -1.618 1.735 -547 2565 593 108
H 2.613 3.587 -0.069 2.542 3.534 -0.102 -1477 -1003 -1825 109
H 1.176 3.443 -1.206 1.185 3.354 -1.214 -1428 184 -424 -13
H 2.904 2.850 -1.772 2.802 2.850 -1.706 -2639 431 2050 202
H 2.251 -1.392 1.053 2.279 -1.386 1.007 4414 -2728 2258 2
H 0.135 -2.429 0.928 0.151 -2.492 0.951 -694 -1630 341 50
H -0.597 0.161 -0.410 -0.753 0.091 -0.473 -336 809 -934 27
H -2.709 -1.417 -1.536 -2.643 -1.386 -1.408 2900 -31 2559 259

Sum of the work: 5620 meV. Energy above the relaxed shape: 5764 meV